Proton affinity by substituent, computed (isolated molecules, 298.15 K, ±0.4 kcal/mol)

| substituent | molecule | product | proton affinity (kcal/mol) |
| --- | --- | --- | --- |
| ethyl | CCNC(=O)O | CCNC(O)=[OH+] | 202.1 |
| methylsulfonyl | CS(=O)(=O)NC(=O)O | CS(=O)(=O)NC(O)=[OH+] | 195.6 |
| methoxy | CONC(=O)O | CONC(O)=[OH+] | 200.1 |
| nitro | O=C(O)N[N+](=O)[O-] | O=[N+]([O-])NC(O)=[OH+] | 183.7 |
| carboxy | O=C(O)NC(=O)O | O=C(O)NC(O)=[OH+] | 196.1 |
| cyclobutyl | O=C(O)NC1CCC1 | OC(=[OH+])NC1CCC1 | 204.5 |
| trifluoromethyl | O=C(O)NC(F)(F)F | OC(=[OH+])NC(F)(F)F | 185.0 |
| 4-pyridyl | O=C(O)Nc1ccncc1 | OC(=[OH+])Nc1ccncc1 | 195.6 |
| mercapto | O=C(O)NS | OC(=[OH+])NS | 193.5 |
| methoxymethyl | COCNC(=O)O | COCNC(O)=[OH+] | 205.2 |
| 4-cyanophenyl | N#Cc1ccc(NC(=O)O)cc1 | N#Cc1ccc(NC(O)=[OH+])cc1 | 194.5 |
| 4-nitrophenyl | O=C(O)Nc1ccc([N+](=O)[O-])cc1 | O=[N+]([O-])c1ccc(NC(O)=[OH+])cc1 | 193.7 |